Computed positions (Å), relaxed molecules. Atoms in the order of the SMILES, hydrogens last

**C=CCCC(=O)C[C@@H](O)CCO**

atom x y z
C1 0.173 -3.175 -0.156
C2 0.202 -2.773 -1.426
C3 -0.915 -2.040 -2.101
C4 -0.458 -0.678 -2.647
C5 0.254 0.143 -1.599
O6 1.433 0.416 -1.714
C7 -0.553 0.616 -0.412
C8 0.303 1.123 0.737
O9 1.085 2.242 0.340
C10 -0.547 1.547 1.922
C11 0.258 2.312 2.962
O12 1.433 1.618 3.352
H13 1.010 -3.688 0.293
H14 -0.699 -3.006 0.464
H15 1.094 -2.948 -2.019
H16 -1.293 -2.626 -2.941
H17 -1.744 -1.915 -1.404
H18 0.233 -0.814 -3.478
H19 -1.327 -0.121 -3.006
H20 -1.198 -0.197 -0.072
H21 -1.214 1.416 -0.762
H22 0.966 0.310 1.051
H23 1.610 1.931 -0.407
H24 -1.365 2.184 1.578
H25 -0.983 0.653 2.371
H26 0.512 3.298 2.573
H27 -0.334 2.444 3.865
H28 2.066 1.728 2.640

**CO/C=C/C(=O)O**

atom x y z
C1 -0.270 2.039 0.991
O2 -0.274 1.831 -0.414
C3 -0.100 0.572 -0.822
C4 0.072 -0.516 -0.057
C5 0.243 -1.805 -0.729
O6 0.244 -2.004 -1.920
O7 0.408 -2.806 0.167
H8 -0.427 3.101 1.140
H9 0.687 1.739 1.419
H10 -1.074 1.472 1.462
H11 -0.111 0.488 -1.900
H12 0.092 -0.500 1.019
H13 0.511 -3.611 -0.356